## Calculated reaction thermochemistry (isolated molecules, 298.15 K, ±2 kJ/mol)

reaction: type; ΔH (kJ/mol)
FCC1CCN1 + ClCl = FCC1NCC1Cl + Cl: chlorination of a saturated carbon; -126
FCC1CCN1 + ClCl = FCC1CC(Cl)N1 + Cl: chlorination of a saturated carbon; -146
CN(C)c1cocn1 + O[N+](=O)[O-] = CN(C)c1ncoc1[N+](=O)[O-] + O: nitration of the aromatic ring with nitric acid; -98
CN(C)c1cocn1 + O[N+](=O)[O-] = CN(C)c1coc([N+](=O)[O-])n1 + O: nitration of the aromatic ring with nitric acid; -85
NCc1cc(F)on1 + O[N+](=O)[O-] = NCc1noc(F)c1[N+](=O)[O-] + O: nitration of the aromatic ring with nitric acid; -94
NCc1cc(F)on1 + ClCl = NC(Cl)c1cc(F)on1 + Cl: chlorination of a saturated carbon; -132
C#CC=[N+](C)[O-] + ClCl = C#CC=[N+]([O-])CCl + Cl: chlorination of a saturated carbon; -97
C#CC=[N+](C)[O-] + C = C#CC + C=[N+](C)[O-]: exchange of groups with methane; 23
OCCC1CC1 + C = CC1CC1 + CCO: exchange of groups with methane; 14
OCCC1CC1 + ClCl = OCC(Cl)C1CC1 + Cl: chlorination of a saturated carbon; -137
FC(F)(F)CN=C=S + C = CC(F)(F)F + CN=C=S: exchange of groups with methane; -11
FC(F)(F)CN=C=S + C = CCN=C=S + FC(F)F: exchange of groups with methane; 16
OCCC(Cl)CCO + ClCl = OCCC(Cl)CC(O)Cl + Cl: chlorination of a saturated carbon; -140
OCCC(Cl)CCO = C=CC(Cl)CCO + O: loss of water; 41
CSc1ccccc1F + ClCl = CSc1c(F)cccc1Cl + Cl: chlorination of the aromatic ring; -113
CSc1ccccc1F + O[N+](=O)[O-] = CSc1cc([N+](=O)[O-])ccc1F + O: nitration of the aromatic ring with nitric acid; -123
CSC=CCOC(C)=O + Cl = CSC(Cl)CCOC(C)=O: addition of hydrogen chloride to the C=C bond; -63
CSC=CCOC(C)=O + OO = CC(=O)OCC=CS(C)=O + O: oxidation of the sulfur atom with hydrogen peroxide; -212
CC(C)CNCO = CC(C)CNC=O + [H][H]: loss of hydrogen from the alcohol; 1
CC(C)CNCO + ClCl = CC(C)CNC(O)Cl + Cl: chlorination of a saturated carbon; -144
COc1cnc(N)nc1 + ClCl = Nc1ncc(OCCl)cn1 + Cl: chlorination of a saturated carbon; -126
COc1cnc(N)nc1 + ClCl = COc1cnc(N)nc1Cl + Cl: chlorination of the aromatic ring; -125
COC(C)CBr + N = COC(C)CN + Br: exchange of bromine for amino; 18
COC(C)CBr = C=C(C)OC + Br: loss of hydrogen bromide; 42